# Computed conformers of NCC[C@H](N)c1ccncc1 (gas phase, atoms numbered as in the SMILES, hydrogens last, machine-learned potential, ±0.004 eV)

conformer	shape	energy above the lowest (eV)
1	H12-N1-C2-C3 -178°; N1-C2-C3-C4 65°; C2-C3-C4-N5 -74°; C3-C4-N5-H19 175°; C3-C4-C6-C7 88°; hydrogen bond N5-H···N1 2.19 Å	0.000
2	H12-N1-C2-C3 -174°; N1-C2-C3-C4 -73°; C2-C3-C4-N5 62°; C3-C4-N5-H19 168°; C3-C4-C6-C7 -78°; hydrogen bond N1-H···N5 2.29 Å	0.034
3	H12-N1-C2-C3 -69°; N1-C2-C3-C4 76°; C2-C3-C4-N5 -60°; C3-C4-N5-H19 -57°; C3-C4-C6-C7 -109°; hydrogen bond N1-H···N5 2.28 Å	0.058
4	H12-N1-C2-C3 -76°; N1-C2-C3-C4 62°; C2-C3-C4-N5 177°; C3-C4-N5-H19 173°; C3-C4-C6-C7 -109°	0.059
5	H12-N1-C2-C3 61°; N1-C2-C3-C4 178°; C2-C3-C4-N5 -176°; C3-C4-N5-H19 177°; C3-C4-C6-C7 76°	0.073